Computed bond strengths of COC(=O)c1ccccc1C(=O)C1CCCSCC(C(=O)OC)C1 (isolated molecules, 298.15 K, ±0.03 eV)

bond	radicals formed	bond dissociation enthalpy (eV)
C-O	[CH3] (methyl radical) + COC(=O)C1CSCCCC(C(=O)c2ccccc2C([O])=O)C1	3.849
C-O	C[O] (methoxy radical) + COC(=O)C1CSCCCC(C(=O)c2ccccc2[C]=O)C1	4.389
C-C	CO[C]=O + COC(=O)C1CSCCCC(C(=O)c2[c]cccc2)C1	4.536
C-C	COC(=O)c1[c]cccc1 + COC(=O)C1CSCCCC([C]=O)C1	4.179
C-C	COC(=O)c1ccccc1[C]=O + COC(=O)C1C[CH]CCCSC1	3.441
C-C	COC(=O)c1ccccc1C(=O)C1C[CH]CSCCC1 + CO[C]=O	3.826
C-O	COC(=O)c1ccccc1C(=O)C1CCCSCC([C]=O)C1 + C[O] (methoxy radical)	4.342
C-O	COC(=O)c1ccccc1C(=O)C1CCCSCC(C([O])=O)C1 + [CH3] (methyl radical)	3.769
C-H	[CH2]OC(=O)c1ccccc1C(=O)C1CCCSCC(C(=O)OC)C1 + [H] (hydrogen atom)	4.333
C-H	COC(=O)c1[c]cccc1C(=O)C1CCCSCC(C(=O)OC)C1 + [H] (hydrogen atom)	4.965
C-H	COC(=O)c1c[c]ccc1C(=O)C1CCCSCC(C(=O)OC)C1 + [H] (hydrogen atom)	4.911
C-H	COC(=O)c1cc[c]cc1C(=O)C1CCCSCC(C(=O)OC)C1 + [H] (hydrogen atom)	4.896
C-H	COC(=O)c1ccc[c]c1C(=O)C1CCCSCC(C(=O)OC)C1 + [H] (hydrogen atom)	4.938
C-H	COC(=O)c1ccccc1C(=O)[C]1CCCSCC(C(=O)OC)C1 + [H] (hydrogen atom)	3.605
C-H	COC(=O)c1ccccc1C(=O)C1[CH]CCSCC(C(=O)OC)C1 + [H] (hydrogen atom)	4.209
C-H	COC(=O)c1ccccc1C(=O)C1C[CH]CSCC(C(=O)OC)C1 + [H] (hydrogen atom)	4.163
C-H	COC(=O)c1ccccc1C(=O)C1CC[CH]SCC(C(=O)OC)C1 + [H] (hydrogen atom)	3.993
C-H	COC(=O)c1ccccc1C(=O)C1CCCS[CH]C(C(=O)OC)C1 + [H] (hydrogen atom)	4.104
C-H	COC(=O)[C]1CSCCCC(C(=O)c2ccccc2C(=O)OC)C1 + [H] (hydrogen atom)	3.705
C-H	[CH2]OC(=O)C1CSCCCC(C(=O)c2ccccc2C(=O)OC)C1 + [H] (hydrogen atom)	4.350
C-H	COC(=O)c1ccccc1C(=O)C1[CH]C(C(=O)OC)CSCCC1 + [H] (hydrogen atom)	4.103